Reaction enthalpies from bond strengths, calculated (gas phase, 298.15 K, bond dissociation enthalpies in kJ/mol, ±2 kJ/mol):

Cc1ccc(CC(=O)S)cc1 + hydrogen bromide (Br) -> Cc1ccc(CC(=O)Br)cc1 + hydrogen sulfide (S)
Broken: C-S in Cc1ccc(CC(=O)S)cc1 312, Br-H in hydrogen bromide (Br) 365
Formed: C-Br in Cc1ccc(CC(=O)Br)cc1 291, S-H in hydrogen sulfide (S) 380
ΔH = 677 - 671 = 6 kJ/mol

CN(C)c1csc(Br)n1 + hydrogen sulfide (S) -> Sc1csc(Br)n1 + dimethylamine (CNC)
Broken: C-N in CN(C)c1csc(Br)n1 421, S-H in hydrogen sulfide (S) 380
Formed: C-S in Sc1csc(Br)n1 374, N-H in dimethylamine (CNC) 393
ΔH = 801 - 767 = 34 kJ/mol

CC(=O)NC(=O)CCc1ccccc1 + chlorine (ClCl) -> CC(=O)NC(=O)CC(Cl)c1ccccc1 + hydrogen chloride (Cl)
Broken: C-H in CC(=O)NC(=O)CCc1ccccc1 369, Cl-Cl in chlorine (ClCl) 242
Formed: C-Cl in CC(=O)NC(=O)CC(Cl)c1ccccc1 301, H-Cl in hydrogen chloride (Cl) 431
ΔH = 611 - 732 = -121 kJ/mol

C#CCCC(O)Oc1ccccc1 + chlorine (ClCl) -> chloroacetylene (C#CCl) + OC(CCCl)Oc1ccccc1
Broken: C-C in C#CCCC(O)Oc1ccccc1 525, Cl-Cl in chlorine (ClCl) 242
Formed: C-Cl in chloroacetylene (C#CCl) 459, C-Cl in OC(CCCl)Oc1ccccc1 354
ΔH = 767 - 813 = -46 kJ/mol

CC(C)c1nc(F)cs1 + methane (C) -> fluoromethane (CF) + CC(C)c1nccs1
Broken: F-C in CC(C)c1nc(F)cs1 533, C-H in methane (C) 438
Formed: F-C in fluoromethane (CF) 461, C-H in CC(C)c1nccs1 477
ΔH = 971 - 938 = 33 kJ/mol

O=CC1CC([N+](=O)[O-])C(=O)O1 + hydrogen peroxide (OO) -> water (O) + O=C(O)C1CC([N+](=O)[O-])C(=O)O1
Broken: H-C in O=CC1CC([N+](=O)[O-])C(=O)O1 383, O-O in hydrogen peroxide (OO) 210
Formed: H-O in water (O) 496, C-O in O=C(O)C1CC([N+](=O)[O-])C(=O)O1 459
ΔH = 593 - 955 = -362 kJ/mol